Geometry (calculated, gas phase, Å, at the energy minimum)

29
C12H13NO2S
H -1.046 5.386 0.239
H 2.388 0.345 1.095
S 1.165 -3.385 1.194
O 1.962 -0.553 -1.415
C -2.937 2.603 0.562
H 0.920 -2.742 -2.335
C 1.204 -2.425 -0.230
N 2.312 -0.656 0.966
H -3.959 2.290 0.727
H 0.459 -5.288 -1.778
C -0.633 2.030 0.205
C -1.948 1.631 0.415
H -3.400 4.697 0.614
H 3.235 -1.029 0.785
H 0.721 3.669 -0.020
H -0.575 -0.490 -0.719
H 0.644 -5.733 0.804
H -0.296 -0.515 1.050
C -2.626 3.952 0.500
H -2.213 0.586 0.469
C 0.683 -4.533 -1.040
C 1.445 -0.945 -0.149
C 0.119 -0.228 0.083
C 0.929 -3.167 -1.344
C -0.309 3.385 0.142
C -1.303 4.338 0.289
C 0.772 -4.790 0.299
H 1.875 0.404 -1.459
O 0.411 1.162 0.052
SMILES: N[C@](O)(COc1ccccc1)c1cccs1

23
C6H12N2O3
H 0.112 -1.234 1.145
C 1.575 0.723 2.196
C 0.246 -0.211 0.791
N -0.904 -1.047 -2.749
H -0.243 1.766 1.567
H 2.467 -0.619 0.600
O -0.412 1.318 -0.885
H -2.574 -0.116 -0.920
N -1.961 -0.373 -0.156
C -0.058 -0.992 -1.516
H -0.025 -2.010 -1.145
O -1.487 -0.020 -3.094
H -0.609 0.499 2.765
H 1.910 0.981 0.050
H 0.927 -0.676 -1.853
C -0.593 -0.025 -0.462
H 2.086 1.650 2.442
H -0.858 1.399 -1.735
H -2.263 0.151 0.655
H 1.824 -0.031 2.941
C 1.741 0.175 0.761
C 0.051 0.792 1.951
O -0.950 -2.099 -3.352
SMILES: N[C@](O)(C[N+](=O)[O-])C1CCC1